Computed bond lengths and angles of N#CCC(=O)OCC(F)F (isolated molecules, atoms numbered as in the SMILES, hydrogens last)

bond	length (Å)
N1#C2	1.155
C2-C3	1.458
C3-C4	1.513
C4=O5	1.197
C4-O6	1.344
O6-C7	1.429
C7-C8	1.510
C8-F9	1.355
C8-F10	1.355

angle	value (degrees)
N1-C2-C3	178.3
C2-C3-C4	112.5
C3-C4-O5	126.1
C3-C4-O6	109.1
O5-C4-O6	124.8
C4-O6-C7	115.1
O6-C7-C8	111.0
C7-C8-F9	109.7
C7-C8-F10	107.6
F9-C8-F10	107.8